## Proton affinities (computed, isolated molecules, 298.15 K, ±0.5 kcal/mol)

### COC1CCN(S(C)(=O)=O)C1

| ion formed | atom | proton affinity (kcal/mol) |
| --- | --- | --- |
| C[OH+]C1CCN(S(C)(=O)=O)C1 | O | 209.5 |
| COC1CCN(S(C)(=O)=[OH+])C1 | O | 209.0 |

### COC1CCN(SC)C1

| ion formed | atom | proton affinity (kcal/mol) |
| --- | --- | --- |
| COC1CC[NH+](SC)C1 | N | 225.5 |
| COC1CCN([SH+]C)C1 | S | 210.7 |

### COC1CCN(c2ccccc2)C1

| ion formed | atom | proton affinity (kcal/mol) |
| --- | --- | --- |
| COC1CC[NH+](c2ccccc2)C1 | N | 229.2 |

### CON1CCC(C(C)(C)C)C1

| ion formed | atom | proton affinity (kcal/mol) |
| --- | --- | --- |
| CO[NH+]1CCC(C(C)(C)C)C1 | N | 224.9 |
| C[OH+]N1CCC(C(C)(C)C)C1 | O | 199.6 |